Calculated positions (bohr), a relaxed molecule. Atoms in the order of the SMILES, hydrogens last

**Cc1ccc(C[C@@H](C=O)C(N)=O)cc1**

27
Cc1ccc(C[C@@H](C=O)C(N)=O)cc1
C -5.321 1.320 5.254
C -3.757 1.017 2.905
C -2.659 3.093 1.721
C -1.249 2.803 -0.479
C -0.894 0.428 -1.556
C 0.726 0.100 -3.871
C 3.491 -0.564 -3.201
C 4.672 1.645 -1.838
O 5.779 1.623 0.161
C 3.603 -3.196 -2.021
N 4.826 -3.443 0.191
O 2.606 -4.957 -3.124
C -1.999 -1.658 -0.379
C -3.403 -1.361 1.818
H -4.936 -0.190 6.599
H -7.332 1.257 4.810
H -4.936 3.119 6.175
H -2.908 4.958 2.524
H -0.425 4.454 -1.369
H 0.010 -1.419 -5.054
H 0.718 1.836 -4.987
H 4.520 -0.712 -4.994
H 4.450 3.448 -2.868
H 5.541 -1.912 1.067
H 4.862 -5.162 0.992
H -1.736 -3.518 -1.185
H -4.240 -3.004 2.706

Bonds of each atom but hydrogen, with their lengths:
C1: C2 2.838, H15 2.058, H16 2.060, H17 2.057
C2: C1 2.838, C3 2.630, C14 2.639
C3: C2 2.630, C4 2.629, H18 2.046
C4: C3 2.629, C5 2.632, H19 2.049
C5: C4 2.632, C6 2.845, C13 2.638
C6: C5 2.845, C7 2.921, H20 2.054, H21 2.064
C7: C6 2.921, C8 2.852, C10 2.887, H22 2.073
C8: C7 2.852, O9 2.285, H23 2.088
O9: C8 2.285
C10: C7 2.887, N11 2.540, O12 2.305
N11: C10 2.540, H24 1.903, H25 1.897
O12: C10 2.305
C13: C5 2.638, C14 2.624, H26 2.044
C14: C2 2.639, C13 2.624, H27 2.047

Double bonds: C8=O9, C10=O12
Aromatic bonds: C2:C3, C2:C14, C3:C4, C4:C5, C5:C13, C13:C14

C7 [C@@H]: H22, C8, C10 clockwise seen from C6